Reaction enthalpies from bond strengths (calculated, gas phase, 298.15 K, bond dissociation enthalpies in kJ/mol, machine-learned potential, ±2 kJ/mol):

OCCc1ccc(S)o1 + F → FCc1ccc(S)o1 + CO: ΔH 79 kJ/mol
  broken: C-C in OCCc1ccc(S)o1 302, F-H in F 570
  formed: C-F in FCc1ccc(S)o1 391, C-H in CO 402

C=CC(C=O)CN + S → NCC(S)C=O + C=C: ΔH 17 kJ/mol
  broken: C-C in C=CC(C=O)CN 383, S-H in S 380
  formed: C-S in NCC(S)C=O 284, C-H in C=C 462

CC(=O)CC1NC(=O)C1c1ccc([N+](=O)[O-])cc1 + Br → CC(=O)Br + CC1NC(=O)C1c1ccc([N+](=O)[O-])cc1: ΔH 5 kJ/mol
  broken: C-C in CC(=O)CC1NC(=O)C1c1ccc([N+](=O)[O-])cc1 354, Br-H in Br 365
  formed: C-Br in CC(=O)Br 290, C-H in CC1NC(=O)C1c1ccc([N+](=O)[O-])cc1 424